# Deprotonation enthalpies, computed (gas phase, 298.15 K, ±0.6 kcal/mol)

## COc1ccc2cccc(C(=O)O)c2c1

ion formed                   atom  deprotonation enthalpy (kcal/mol)
COc1ccc2cccc(C(=O)[O-])c2c1  O     337.4

## C=C(C)c1cc(-c2ccncc2)[nH]n1

ion formed                   atom  deprotonation enthalpy (kcal/mol)
C=C(C)c1cc(-c2ccncc2)[n-]n1  N     336.7

## aminocyclopentane (NC1CCCC1)

ion formed    atom  deprotonation enthalpy (kcal/mol)
[NH-]C1CCCC1  N     395.1